## Bond strengths of CC(=O)c1cocn1, calculated (isolated molecules, 298.15 K, from a machine-learned potential, ±0.02 eV)

{"bond": "C-C", "radicals_formed": "[CH3] + O=[C]c1cocn1", "bond_dissociation_enthalpy_ev": 3.822}
{"bond": "C-C", "radicals_formed": "C[C]=O + [c]1cocn1", "bond_dissociation_enthalpy_ev": 4.559}
{"bond": "C-H", "radicals_formed": "[CH2]C(=O)c1cocn1 + [H]", "bond_dissociation_enthalpy_ev": 4.149}
{"bond": "C-H", "radicals_formed": "CC(=O)c1[c]ocn1 + [H]", "bond_dissociation_enthalpy_ev": 5.312}
{"bond": "C-H", "radicals_formed": "CC(=O)c1co[c]n1 + [H]", "bond_dissociation_enthalpy_ev": 5.174}